Bonds broken and formed, computed (gas phase, 298.15 K, bond dissociation enthalpies in kJ/mol, ±2 kJ/mol)

BrCC=Cc1cccc(Br)c1 + O → OC=CCBr + Brc1ccccc1; broken C-C in BrCC=Cc1cccc(Br)c1 491.2, O-H in O 496.4; formed C-O in OC=CCBr 462.8, C-H in Brc1ccccc1 471.9; ΔH 987.6 - 934.7 = 52.9 kJ/mol